Isomers of C8H14SSi, calculated (isolated molecules, 298.15 K, ±0.5 kcal/mol):

isomer: enthalpy above the lowest of these (kcal/mol)
C#CCC(=S)C[Si](C)(C)C: 0.0
C=CC[C@@H](C=C)S/C=C/[SiH3]: 24.6
C=C[C@@H](S/C=C/[SiH3])C1CC1: 30.2